**Calculated conformers of Cc1ccn(CN(C#N)[C@@H]2CC[C@H](C(=O)O)C2)c1 (gas phase, atoms numbered as in the SMILES, hydrogens last, machine-learned potential, ±0.004 eV)**

conformer  shape                                                                                                relative energy (eV)
1          C4-N5-C6-N7 100°; N5-C6-N7-C8 86°; C6-N7-C10-C11 -155°; C12-C13-C14-O15 -6°; C13-C14-O16-H32 178°    0.000
2          C4-N5-C6-N7 101°; N5-C6-N7-C8 87°; C6-N7-C10-C11 -65°; C12-C13-C14-O15 1°; C13-C14-O16-H32 176°      0.027
3          C4-N5-C6-N7 -69°; N5-C6-N7-C8 85°; C6-N7-C10-C11 -157°; C12-C13-C14-O15 128°; C13-C14-O16-H32 -179°  0.036
4          C4-N5-C6-N7 -65°; N5-C6-N7-C8 107°; C6-N7-C10-C11 -177°; C12-C13-C14-O15 3°; C13-C14-O16-H32 168°    0.061